# Conformers, calculated (gas phase, atoms numbered as in the SMILES, hydrogens last, ±0.1 kcal/mol)

## O[C@H]1CC[C@]2(F)SCO[C@@H]2[C@@H]1OCc1nnn[nH]1

| conformer | shape | energy above the lowest (kcal/mol) |
| --- | --- | --- |
| 1 | H19-O1-C2-C3 -175°; C10-C11-O12-C13 83°; C11-O12-C13-C14 -93°; O12-C13-C14-N15 170°; O1 on C2 equatorial; F6 on C5 axial; S7 on C5 equatorial; O9 on C10 axial; O12 on C11 equatorial; hydrogen bond N18-H···O9 2.08 Å | 0.00 |
| 2 | H19-O1-C2-C3 64°; C10-C11-O12-C13 86°; C11-O12-C13-C14 81°; O12-C13-C14-N15 -176°; O1 on C2 equatorial; F6 on C5 axial; S7 on C5 equatorial; O9 on C10 axial; O12 on C11 equatorial; hydrogen bond N18-H···O1 1.91 Å | 0.71 |
| 3 | H19-O1-C2-C3 -174°; C10-C11-O12-C13 72°; C11-O12-C13-C14 -167°; O12-C13-C14-N15 -154°; O1 on C2 equatorial; F6 on C5 axial; S7 on C5 equatorial; O9 on C10 axial; O12 on C11 equatorial | 2.26 |
| 4 | H19-O1-C2-C3 168°; C10-C11-O12-C13 148°; C11-O12-C13-C14 174°; O12-C13-C14-N15 178°; O1 on C2 axial; F6 on C5 equatorial; S7 on C5 axial; O9 on C10 equatorial; O12 on C11 axial | 2.53 |

## O[C@H]1CC[C@@]2(F)SCO[C@H]2[C@H]1OCc1nnn[nH]1

| conformer | shape | energy above the lowest (kcal/mol) |
| --- | --- | --- |
| 1 | H19-O1-C2-C3 -86°; C10-C11-O12-C13 -164°; C11-O12-C13-C14 -110°; O12-C13-C14-N15 -151°; O1 on C2 axial; F6 on C5 axial; S7 on C5 equatorial; O9 on C10 axial; O12 on C11 equatorial; hydrogen bond O1-H···O9 1.98 Å; hydrogen bond N18-H···O1 1.86 Å | 0.00 |
| 2 | H19-O1-C2-C3 -68°; C10-C11-O12-C13 -94°; C11-O12-C13-C14 153°; O12-C13-C14-N15 161°; O1 on C2 equatorial; F6 on C5 equatorial; S7 on C5 axial; O9 on C10 equatorial; O12 on C11 axial | 0.32 |
| 3 | H19-O1-C2-C3 54°; C10-C11-O12-C13 -142°; C11-O12-C13-C14 180°; O12-C13-C14-N15 -175°; O1 on C2 equatorial; F6 on C5 equatorial; S7 on C5 axial; O9 on C10 equatorial; O12 on C11 axial | 2.31 |

## O[C@H]1CC[C@H]2CCC[C@@H]2C1

| conformer | shape | energy above the lowest (kcal/mol) |
| --- | --- | --- |
| 1 | H11-O1-C2-C3 58°; O1 on C2 axial; C6 on C5 equatorial; C8 on C9 equatorial | 0.00 |
| 2 | H11-O1-C2-C3 -179°; O1 on C2 axial; C6 on C5 equatorial; C8 on C9 equatorial | 0.03 |
| 3 | H11-O1-C2-C3 61° | 5.71 |
| 4 | H11-O1-C2-C3 -175° | 5.95 |